# Bonds broken and formed, computed (isolated molecules, 298.15 K, bond dissociation enthalpies in kJ/mol, machine-learned potential, ±2 kJ/mol)

CC(C)(C)C(=O)C(=O)Cl + hydrogen bromide (Br) → O=C(Cl)C(=O)Br + isobutane (CC(C)C); broken C-C in CC(C)(C)C(=O)C(=O)Cl 339.2, Br-H in hydrogen bromide (Br) 364.7; formed C-Br in O=C(Cl)C(=O)Br 266.7, C-H in isobutane (CC(C)C) 404.9; ΔH 703.9 - 671.6 = 32.3 kJ/mol